# Geometry, computed (isolated molecules, Å, at the energy minimum)

## O/N=C/[C@H]1CCC[C@@H](S[C@@H]2CCCSC2)C1, C12H21NOS2

37
O/N=C/[C@H]1CCC[C@@H](S[C@@H]2CCCSC2)C1 C12H21NOS2
O -3.3060 3.1782 -2.6603
C -0.4867 1.3336 -0.1957
S 1.1948 -3.8271 -0.9319
H 2.0021 -1.7266 -0.2488
H 1.4478 0.3902 -0.1192
C -1.1232 -4.1434 0.5472
H 2.2560 3.9069 0.9188
C 0.6038 3.5838 -0.4306
H -0.1211 -5.7322 -0.5332
C 1.8025 3.0833 0.3661
H -0.9762 0.5203 -0.7311
C 1.4077 1.9661 1.3278
H -1.7438 -4.8325 1.1245
H 2.2822 1.5885 1.8582
C 0.7253 0.8264 0.5779
H 2.5630 2.7088 -0.3256
H 0.7163 2.3570 2.0809
H 1.9219 -2.8219 1.1306
C 0.1294 -4.8722 0.0862
H 0.7032 -5.2313 0.9430
C -1.2233 2.9525 -1.9857
H -0.2792 -3.2326 2.3090
H -0.1245 4.0394 0.2466
H -1.7006 -3.8393 -0.3281
H -4.1445 2.7746 -2.4270
C -0.8111 -2.9191 1.4046
C -0.0803 2.4316 -1.1745
H 0.9118 4.3569 -1.1372
N -2.4077 2.5282 -1.7979
C 0.0406 -1.8871 0.6703
H -0.4986 -1.5436 -0.2149
C 1.3822 -2.4711 0.2490
S 0.2781 -0.4635 1.7754
H -1.0338 3.7208 -2.7341
H -1.2198 1.7278 0.5113
H -1.7391 -2.4483 1.7293
H 0.6510 2.0168 -1.8809

Rotational constants (GHz): 0.602, 0.201, 0.175

## O/N=C/[C@H]1CCC[C@H]1O, C6H11NO2

20
O/N=C/[C@H]1CCC[C@H]1O C6H11NO2
H -2.3186 0.2973 -1.9281
C -1.7696 0.5883 -1.0345
H -0.1546 1.1215 -2.3995
C 0.2434 -0.5957 -0.3068
O 2.2073 -1.6730 2.5459
H 0.5563 -1.0404 -1.2581
H 1.5709 1.0974 -0.7148
H -1.6027 -0.5542 0.8127
C 0.9203 -1.3560 0.7826
H 0.7466 -2.4264 0.8788
H 2.7783 -1.1197 3.0830
N 1.6900 -0.7671 1.6086
C -0.4930 1.3742 -1.3938
O 0.2753 1.5642 0.8336
H 0.8508 1.1601 1.4919
C -1.2948 -0.6429 -0.2277
H -0.6244 2.4525 -1.3415
H -1.6916 -1.5807 -0.6133
H -2.4350 1.1977 -0.4282
C 0.5452 0.9028 -0.3910

Rotational constants (GHz): 3.544, 1.015, 0.889

## O/N=C\[C@H]1CCC[C@H]1O, C6H11NO2

20
O/N=C\[C@H]1CCC[C@H]1O C6H11NO2
N -0.1280 0.4533 -2.7724
H 1.5043 -0.7269 1.9896
C -0.6799 -0.6959 0.1492
H -0.4730 -1.1749 -3.6212
H 0.3323 1.9917 -1.6272
O -1.9379 -0.2376 -0.3097
H 0.3836 1.8710 0.8508
O -0.2657 -0.9541 -2.7105
H 1.3089 -0.6013 -0.6614
C 1.0071 0.9767 0.7693
C -0.6276 -0.5024 1.6682
C 0.7569 0.0695 1.9689
C 0.2351 0.9128 -1.6396
H -1.9956 -0.4597 -1.2435
C 0.5300 0.1228 -0.4059
H 0.8016 0.5909 2.9230
H -0.5530 -1.7438 -0.1255
H 2.0430 1.2969 0.6651
H -1.3938 0.2307 1.9234
H -0.8483 -1.4199 2.2093

Rotational constants (GHz): 2.972, 1.233, 1.011

## O/N=C/[C@H]1CCC[C@]23CCC[C@H]2OCS[C@@H]3CC1, C14H23NO2S

41
O/N=C/[C@H]1CCC[C@]23CCC[C@H]2OCS[C@@H]3CC1 C14H23NO2S
C 0.1456 0.3947 -1.2020
H -3.4057 0.1181 1.1022
H 3.3310 -0.0436 0.1757
H 3.5163 0.7440 2.7442
C -0.6626 0.4750 1.6372
H 1.8522 -0.8520 -1.6432
H -1.3643 -2.7114 -1.0308
H -1.9626 0.4396 -3.2633
H -3.2726 -0.6969 -2.9983
H 0.1058 -1.4495 1.0221
O -3.3598 -0.9093 -0.6828
C -2.2645 -0.1532 -1.1956
N 3.5270 2.6584 2.0104
H -0.0474 0.5754 -2.2604
H 2.1646 0.8616 -1.6128
C -0.8796 -0.6444 -0.7043
C -0.7731 -0.8357 0.8260
C -3.4413 -0.9058 0.7138
H 1.5890 1.9808 0.6855
C 1.6331 0.0629 -1.0891
H -0.4521 -1.3116 -3.5563
C 2.2472 -0.0480 0.3084
H 1.0204 -0.1179 2.8273
H -0.0455 1.3519 -0.7141
H -0.9829 1.3294 1.0385
C 0.7181 0.7509 2.2323
H 2.0136 -1.0079 0.7710
H 0.2847 -2.3236 -1.5059
S -2.1255 -1.8790 1.4643
H -2.4272 0.9053 -0.9558
H -1.7480 -2.4717 -3.3615
H 0.6165 1.5824 2.9334
H -4.3862 -1.3652 0.9906
H -1.3590 0.4158 2.4734
C 3.0545 1.4797 2.0861
C -0.7395 -1.9512 -1.4963
O 4.6427 2.7991 2.8556
H 4.9028 3.7097 2.7030
C 1.8618 1.0966 1.2676
C -2.2594 -0.4412 -2.6970
C -1.2680 -1.6123 -2.8992

Rotational constants (GHz): 0.750, 0.214, 0.186

## O/N=C/[C@H]1CCC[C@H]2CC[C@@H]2C1, C10H17NO

29
O/N=C/[C@H]1CCC[C@H]2CC[C@@H]2C1 C10H17NO
C 1.6558 0.0381 0.4300
C 1.3207 1.4994 0.7549
H -1.4370 1.2098 0.5315
C -1.9539 1.8240 -1.4832
H -1.3879 -1.6071 0.0147
H -2.8210 2.3936 -1.1569
H -1.4641 2.3531 -2.3015
H -2.9400 -0.1113 -1.2137
C -0.4669 -1.1960 -0.4053
C -2.1483 0.3277 -1.8218
H 1.1724 -4.2108 3.4200
H 0.8271 2.3370 -1.1676
C 0.3439 2.1900 -0.1962
C 1.0892 -2.2674 1.1867
H 1.7378 -2.8238 0.5102
C 0.5197 -0.9560 0.7534
H -2.2991 0.0487 -2.8624
H 1.9634 -0.0622 -0.6150
C -0.9218 1.3944 -0.4168
H 2.2497 2.0726 0.7755
H 0.9184 1.5321 1.7715
H -0.0335 -0.5599 1.6076
H 0.0002 0.2263 -1.9508
H 2.5242 -0.2370 1.0322
H -0.0632 -1.9613 -1.0749
N 0.8156 -2.7337 2.3385
H 0.1106 3.1850 0.1916
O 1.4541 -3.9729 2.5345
C -0.7661 0.0675 -1.1866

Rotational constants (GHz): 1.801, 0.496, 0.416

## O/N=C\[C@H]1CCC[C@H]2CC[C@@H]2C1, C10H17NO

29
O/N=C\[C@H]1CCC[C@H]2CC[C@@H]2C1 C10H17NO
C -0.5406 0.6711 1.1176
C 0.5110 -1.3856 0.0718
H 1.5191 -2.3393 -2.1609
H 0.3954 -0.9644 2.1771
H -1.4148 0.7697 0.4707
H -2.5834 3.5988 1.7122
H 1.1259 2.4199 -1.4009
H -0.5414 1.9002 -1.3043
H 0.6461 0.4981 -2.8978
H -0.7638 -3.1215 -0.2614
C -0.2122 -0.8198 1.2788
C 0.4700 -2.2923 -1.8659
H -0.9654 -0.7414 -1.3832
O -2.0459 2.8602 1.4192
H 0.5254 2.5228 0.8620
H 1.9229 0.1553 -1.7439
H 1.5625 1.1142 0.7626
H 0.9322 -3.6145 -0.0720
N -1.6404 2.2919 2.6424
H -1.1453 -1.3651 1.4434
H -0.5844 0.7870 3.3632
C 0.8475 0.3399 -1.8352
H -0.1447 -2.7093 -2.6605
H 1.5889 -1.2309 0.1756
C 0.1188 -0.8855 -1.3335
C 0.2728 -2.8262 -0.4283
C 0.4832 1.6056 -1.0602
C -0.9262 1.2520 2.4451
C 0.5866 1.5092 0.4663

Rotational constants (GHz): 1.777, 0.573, 0.480